Conformers of NN[C@H]1CC[C@@H]2CCCC[C@@H]21 (calculated, isolated molecules, atoms numbered as in the SMILES, hydrogens last, ±0.4 kJ/mol)

conformer: shape | energy above the lowest (kJ/mol)
- 1: H12-N1-N2-C3 -30°; N1-N2-C3-C4 170°; C5 on C6 axial; C3 on C11 equatorial | 0.0
- 2: H12-N1-N2-C3 -31°; N1-N2-C3-C4 61°; C5 on C6 equatorial; C3 on C11 axial | 3.2
- 3: H12-N1-N2-C3 157°; N1-N2-C3-C4 172°; C5 on C6 axial; C3 on C11 equatorial | 3.6
- 4: H12-N1-N2-C3 -31°; N1-N2-C3-C4 -69°; C5 on C6 equatorial; C3 on C11 axial | 9.2
- 5: H12-N1-N2-C3 155°; N1-N2-C3-C4 -69°; C5 on C6 axial; C3 on C11 equatorial | 10.3